## Geometry and vibrations, calculated (gas phase, Å, at the energy minimum)

### FC(F)(F)c1cc2nn[nH]c2nn1, C5H2F3N5

Vibrational wavenumbers, cm⁻¹: 33, 91, 169, 235, 254, 299, 364, 385, 454, 466, 528, 568, 583, 599, 685, 699, 729, 781, 812, 826, 936, 968, 998, 1048, 1078, 1176, 1209, 1218, 1234, 1276, 1305, 1351, 1408, 1423, 1521, 1620, 1644, 3236, 3666
Zero-point energy: 226.5 kJ/mol
Entropy at 298.15 K (vibrations below 60 cm^-1 counted as 60): 401.7 J/(mol K)
Rotational constants (GHz): 2.248, 0.488, 0.431

15
FC(F)(F)c1cc2nn[nH]c2nn1
F 2.818 -0.560 1.772
H -1.248 1.154 -3.280
F 1.041 -1.051 2.886
N -2.335 -0.263 -2.280
C -0.467 0.529 -1.386
N -1.302 0.590 -2.451
C 1.589 -0.145 2.067
N 0.659 1.207 -1.167
C -1.059 -0.421 -0.553
F 1.695 0.997 2.743
N -2.210 -0.880 -1.151
C 0.749 0.025 0.824
C -0.416 -0.702 0.642
N 1.263 0.933 -0.033
H -0.777 -1.414 1.368

### COC(=O)CS[C@](Br)(SC)c1nc(F)nc(B(O)O)n1, C8H10BBrFN3O4S2

Vibrational wavenumbers, cm⁻¹: 18, 34, 56, 62, 74, 82, 90, 109, 115, 123, 134, 148, 155, 163, 182, 196, 206, 217, 232, 251, 260, 292, 301, 349, 392, 416, 426, 498, 575, 583, 603, 619, 628, 658, 706, 726, 738, 746, 757, 779, 828, 847, 854, 882, 930, 942, 980, 987, 1010, 1042, 1056, 1069, 1086, 1149, 1178, 1187, 1226, 1251, 1274, 1320, 1355, 1375, 1440, 1454, 1460, 1462, 1483, 1485, 1499, 1508, 1521, 1570, 1610, 1802, 3052, 3072, 3097, 3149, 3157, 3160, 3176, 3188, 3727, 3829
Zero-point energy: 528.9 kJ/mol
Entropy at 298.15 K (vibrations below 60 cm^-1 counted as 60): 651.5 J/(mol K)
Rotational constants (GHz): 0.248, 0.217, 0.136

30
COC(=O)CS[C@](Br)(SC)c1nc(F)nc(B(O)O)n1
H -0.418 4.056 -2.320
H 1.285 3.571 -2.217
C 0.034 -1.688 3.285
F -0.113 -2.485 4.316
S 0.960 -0.854 -1.567
O -0.114 1.713 -3.421
H -1.248 -0.428 -2.467
N 0.176 -2.278 2.120
H 0.138 2.273 0.732
H 0.320 -4.190 -2.247
S -0.950 -3.022 -0.587
O -0.054 2.309 -1.257
B 0.094 1.962 2.644
C 0.326 -1.422 1.108
N 0.023 -0.395 3.547
C -0.601 0.063 -1.745
C 0.140 0.377 2.459
N 0.291 -0.101 1.214
C 0.519 -2.034 -0.273
H -1.438 -4.283 -2.487
H 0.451 4.198 -0.763
C -0.608 -3.624 -2.244
Br 2.161 -3.131 -0.165
H -0.554 -2.811 -2.962
O 0.111 2.763 1.565
O 0.032 2.481 3.887
H 0.012 1.788 4.553
H -1.080 0.138 -0.775
C 0.344 3.626 -1.677
C -0.239 1.433 -2.260

### CC(=O)CC(=O)/C=C(/O)c1ccc(Cl)cc1, C12H11ClO3

Vibrational wavenumbers, cm⁻¹: 24, 49, 50, 78, 84, 113, 143, 153, 173, 194, 248, 262, 311, 340, 387, 399, 416, 456, 480, 494, 532, 550, 594, 622, 634, 670, 694, 745, 787, 843, 848, 850, 857, 884, 895, 974, 990, 991, 1036, 1046, 1114, 1121, 1131, 1180, 1196, 1200, 1239, 1253, 1302, 1311, 1327, 1350, 1397, 1425, 1444, 1447, 1471, 1484, 1531, 1611, 1642, 1691, 1708, 1776, 3040, 3060, 3110, 3116, 3150, 3163, 3189, 3203, 3214, 3218, 3800
Zero-point energy: 535.4 kJ/mol
Entropy at 298.15 K (vibrations below 60 cm^-1 counted as 60): 527.3 J/(mol K)
Rotational constants (GHz): 0.796, 0.312, 0.270

27
CC(=O)CC(=O)/C=C(/O)c1ccc(Cl)cc1
H 0.559 0.828 -2.200
H -2.158 2.294 1.664
H 2.398 0.079 2.355
H -0.616 -2.995 -1.969
O -2.437 -1.197 -1.793
H -2.441 0.009 0.736
H 1.052 0.999 1.696
C -0.284 -2.101 -1.452
H -2.585 -2.103 -2.081
C 0.138 2.426 -0.833
C -1.158 -1.083 -1.344
C -0.025 1.144 -1.346
H 0.812 0.035 3.174
C -1.723 0.688 0.299
C 0.906 -1.097 1.365
C -0.634 2.821 0.251
H 1.814 -0.285 -0.396
Cl -0.430 4.408 0.905
C 1.067 -2.258 -0.900
C 1.675 -1.262 0.066
O 0.042 -1.874 1.701
C -0.942 0.264 -0.777
C 1.317 0.075 2.214
O 1.709 -3.247 -1.207
H 2.666 -1.644 0.319
C -1.568 1.964 0.822
H 0.846 3.114 -1.270